## Isomers (calculated, isolated molecules, 298.15 K, from a machine-learned potential, ±0.6 kcal/mol)

### C14H17ClO

isomer	ΔH relative to the lowest isomer listed (kcal/mol)
C=C[C@H](Cl)C[C@@H](C=C)c1ccc(OC)cc1	29.3
OCC[C@H]1CCC=C[C@@H]1c1ccc(Cl)cc1	2.7
COC[C@H]1CCC=C[C@@H]1c1ccc(Cl)cc1	11.0
C=C[C@H](O/C=C\C(C)C)c1ccc(Cl)cc1	27.4
COC[C@H]1C=CCC[C@@H]1c1ccc(Cl)cc1	11.7
C=C[C@H](C[C@@H](C=C)c1ccc(Cl)cc1)OC	31.3
CC(C)(C)/C=C/C(=O)Cc1ccc(Cl)cc1	0.0

### C9H14O3

isomer	ΔH relative to the lowest isomer listed (kcal/mol)
C=C[C@H](OC(=O)CCO)C1CC1	22.5
C=C[C@H](CO)OC(=O)CC1CC1	25.0
C=C[C@H](OC(=O)CCC)C(C)=O	0.0
C=C[C@H](OC(=O)CC=O)C(C)C	5.8
C=CC[C@H](C=C)OC(=O)COC	31.4